Reaction energies (calculated, isolated molecules, 298.15 K, from a machine-learned potential, ±3 kJ/mol)

reaction	type	ΔH (kJ/mol)
CC (ethane) + CCc1cccc(S(C)(=O)=O)c1 ⇌ CCCc1cccc(S(C)(=O)=O)c1 + C (methane)	reverse of the exchange of groups with methane	-12.5
CCCc1cc(Cl)cc(S(C)(=O)=O)c1 + Cl (hydrogen chloride) ⇌ CCCc1cccc(S(C)(=O)=O)c1 + ClCl (chlorine)	reverse of the chlorination of the aromatic ring	119.8